Calculated molecules in contact (gas phase, best geometry found, against the relaxed molecules far apart, from a machine-learned potential, ±0.004 eV):

pair	binding energy (eV)
CC(=C=O)CF with CF (fluoromethane)	0.143
NCOCO with N (ammonia)	0.268